**Deprotonation enthalpies (computed, gas phase, 298.15 K, machine-learned potential, ±0.5 kcal/mol)**

**C=CCC(=O)OCC(C)=O**

ion formed: atom | deprotonation enthalpy (kcal/mol)
C=C[CH-]C(=O)OCC(C)=O: C | 346.8
C=CCC(=O)O[CH-]C(C)=O: C | 359.1
C=CCC(=O)OCC([CH2-])=O: C | 359.8

**C=CCC(=O)OCC(F)(F)F**

C=C[CH-]C(=O)OCC(F)(F)F: C | 346.4

**C=CCC(=O)OCC1CC1**

C=C[CH-]C(=O)OCC1CC1: C | 355.0

**C=CCC(=O)OCC=O**

C=C[CH-]C(=O)OCC=O: C | 346.5
C=CCC(=O)O[CH-]C=O: C | 355.8

**C=CCC(=O)OCCN**

C=C[CH-]C(=O)OCCN: C | 353.1
C=CCC(=O)OCC[NH-]: N | 389.6

**C=CCC(=O)OCCO**

C=C[CH-]C(=O)OCCO: C | 346.1
C=CCC(=O)OCC[O-]: O | 370.2

**C=CCC(=O)OCCl**

C=C[CH-]C(=O)OCCl: C | 345.3

**C=CCC(=O)OCN**

C=C[CH-]C(=O)OCN: C | 352.6

**C=CCC(=O)OCNC(C)=O**

C=C[CH-]C(=O)OCNC(C)=O: C | 346.6
C=CCC(=O)OC[N-]C(C)=O: N | 353.2
C=CCC(=O)OCNC([CH2-])=O: C | 369.9

**C=CCC(=O)OCO**

C=C[CH-]C(=O)OCO: C | 348.0

**C=CCC(=O)OCOC(C)=O**

C=C[CH-]C(=O)OCOC(C)=O: C | 348.0
C=CCC(=O)OCOC([CH2-])=O: C | 362.6

**C=CCC(=O)OCS(C)(=O)=O**

C=C[CH-]C(=O)OCS(C)(=O)=O: C | 338.6
C=CCC(=O)OCS([CH2-])(=O)=O: C | 360.3
C=CCC(=O)O[CH-]S(C)(=O)=O: C | 361.6